Conformers, calculated (isolated molecules, atoms numbered as in the SMILES, hydrogens last, from a machine-learned potential, ±0.4 kJ/mol)

C#CNCN1CC[C@]2([C@](C)(CC)CNC)[C@H](C[C@@H](Br)[C@H]2CO)OC1:

| conformer | shape | ΔE (kJ/mol) |
| --- | --- | --- |
| 1 | C2-N3-C4-N5 70°; N3-C4-N5-C6 65°; C7-C8-C9-C10 172°; C8-C9-C11-C12 140°; C8-C9-C13-N14 170° | 0.0 |
| 2 | C2-N3-C4-N5 -71°; N3-C4-N5-C6 73°; C7-C8-C9-C10 65°; C8-C9-C11-C12 -167°; C8-C9-C13-N14 -161° | 7.6 |
| 3 | C2-N3-C4-N5 170°; N3-C4-N5-C6 -71°; C7-C8-C9-C10 157°; C8-C9-C11-C12 -85°; C8-C9-C13-N14 179° | 12.9 |
| 4 | C2-N3-C4-N5 160°; N3-C4-N5-C6 69°; C7-C8-C9-C10 157°; C8-C9-C11-C12 162°; C8-C9-C13-N14 -85°; hydrogen bond N14-H···O23 1.99 Å | 17.2 |
| 5 | C2-N3-C4-N5 -89°; N3-C4-N5-C6 69°; C7-C8-C9-C10 69°; C8-C9-C11-C12 89°; C8-C9-C13-N14 75° | 25.1 |

C#CNCN1CC[C@]2([C@](C)(CC)CNC)[C@@H](CO)[C@@H](Br)C[C@@H]2OC1:

| conformer | shape | ΔE (kJ/mol) |
| --- | --- | --- |
| 1 | C2-N3-C4-N5 -169°; N3-C4-N5-C6 72°; C7-C8-C9-C10 -73°; C8-C9-C11-C12 168°; C8-C9-C13-N14 76°; hydrogen bond N14-H···O23 1.99 Å | 0.0 |
| 2 | C2-N3-C4-N5 56°; N3-C4-N5-C6 71°; C7-C8-C9-C10 162°; C8-C9-C11-C12 174°; C8-C9-C13-N14 61° | 1.0 |
| 3 | C2-N3-C4-N5 -66°; N3-C4-N5-C6 159°; C7-C8-C9-C10 42°; C8-C9-C11-C12 171°; C8-C9-C13-N14 61°; hydrogen bond O18-H···N14 1.80 Å | 3.0 |
| 4 | C2-N3-C4-N5 -94°; N3-C4-N5-C6 -64°; C7-C8-C9-C10 -67°; C8-C9-C11-C12 -178°; C8-C9-C13-N14 77°; hydrogen bond N14-H···O23 1.95 Å | 10.5 |
| 5 | C2-N3-C4-N5 -70°; N3-C4-N5-C6 -69°; C7-C8-C9-C10 -172°; C8-C9-C11-C12 -168°; C8-C9-C13-N14 -145° | 14.5 |

C#CNCSc1nc(Sc2cc(/C=N\O)ncn2)n(C=O)n1:

| conformer | shape | ΔE (kJ/mol) |
| --- | --- | --- |
| 1 | C2-N3-C4-S5 -66°; N3-C4-S5-C6 -70°; C4-S5-C6-N7 12°; N7-C8-S9-C10 -124°; C8-S9-C10-C11 -169°; hydrogen bond N3-H···N7 2.29 Å | 0.0 |
| 2 | C2-N3-C4-S5 -67°; N3-C4-S5-C6 -68°; C4-S5-C6-N7 -178°; N7-C8-S9-C10 -124°; C8-S9-C10-C11 -169° | 1.7 |
| 3 | C2-N3-C4-S5 -157°; N3-C4-S5-C6 -70°; C4-S5-C6-N7 -176°; N7-C8-S9-C10 -124°; C8-S9-C10-C11 -169°; hydrogen bond O15-H···N16 1.76 Å | 12.1 |
| 4 | C2-N3-C4-S5 -67°; N3-C4-S5-C6 -71°; C4-S5-C6-N7 15°; N7-C8-S9-C10 -123°; C8-S9-C10-C11 -170°; hydrogen bond N3-H···N7 2.28 Å | 20.4 |

C#CNCc1ccccc1CN(C)C:

| conformer | shape | ΔE (kJ/mol) |
| --- | --- | --- |
| 1 | C2-N3-C4-C5 -68°; N3-C4-C5-C6 99°; C9-C10-C11-N12 -111°; C10-C11-N12-C13 -174°; hydrogen bond N3-H···N12 2.07 Å | 0.0 |
| 2 | C2-N3-C4-C5 -178°; N3-C4-C5-C6 107°; C9-C10-C11-N12 -104°; C10-C11-N12-C13 66°; hydrogen bond N3-H···N12 1.99 Å | 2.6 |
| 3 | C2-N3-C4-C5 -172°; N3-C4-C5-C6 -106°; C9-C10-C11-N12 -111°; C10-C11-N12-C13 -169° | 12.3 |
| 4 | C2-N3-C4-C5 67°; N3-C4-C5-C6 -105°; C9-C10-C11-N12 -113°; C10-C11-N12-C13 -172° | 15.1 |
| 5 | C2-N3-C4-C5 -174°; N3-C4-C5-C6 27°; C9-C10-C11-N12 117°; C10-C11-N12-C13 171° | 16.7 |